Conformers, calculated (gas phase, atoms numbered as in the SMILES, hydrogens last, from a machine-learned potential, ±0.1 kcal/mol):

**CN(C)[C@@H]1CCC[C@H]2CCC[C@H]2C1**

conformer: shape; ΔE (kcal/mol)
- 1: C1-N2-C4-C5 -172°; 0.00
- 2: C1-N2-C4-C5 -161°; 2.25
- 3: C1-N2-C4-C5 59°; 2.53
- 4: C1-N2-C4-C5 -57°; 2.96
- 5: C1-N2-C4-C5 64°; 3.70

**CN(C)[C@@H]1CCC[C@@H]2CSN[C@]21S(=O)(=O)c1ccccc1**

conformer: shape | ΔE (kcal/mol)
- 1: C1-N2-C4-C5 -162°; N11-C12-S13-O14 159°; C12-S13-C16-C17 103°; N2 on C4 equatorial; C9 on C8 equatorial; N11 on C12 equatorial; S13 on C12 axial | 0.00
- 2: C1-N2-C4-C5 -2°; N11-C12-S13-O14 141°; C12-S13-C16-C17 91°; N2 on C4 equatorial; C9 on C8 equatorial; N11 on C12 equatorial; S13 on C12 axial | 0.29
- 3: C1-N2-C4-C5 50°; N11-C12-S13-O14 167°; C12-S13-C16-C17 -99°; N2 on C4 equatorial; C9 on C8 equatorial; N11 on C12 equatorial; S13 on C12 axial; hydrogen bond N11-H···O15 2.18 Å | 3.23
- 4: C1-N2-C4-C5 -99°; N11-C12-S13-O14 166°; C12-S13-C16-C17 85°; N2 on C4 equatorial; C9 on C8 equatorial; N11 on C12 equatorial; S13 on C12 axial; hydrogen bond N11-H···O15 2.22 Å | 3.26